Enthalpies of homolysis (calculated, gas phase, 298.15 K, some bonds left out, ±2 kJ/mol)

C#CN1CCOC(C=O)C1:

| bond | radicals formed | enthalpy of homolysis (kJ/mol) |
| --- | --- | --- |
| C-N | [C]#C + O=CC1C[N]CCO1 | 478 |
| C-C | C#CN1C[CH]OCC1 + [CH]=O | 336 |
| C-H | [C]#CN1CCOC(C=O)C1 + [H] | 481 |
| C-H | C#CN1[CH]COC(C=O)C1 + [H] | 396 |
| C-H | C#CN1C[CH]OC(C=O)C1 + [H] | 410 |
| C-H | C#CN1CCO[C](C=O)C1 + [H] | 351 |
| C-H | C#CN1CCOC([C]=O)C1 + [H] | 380 |
| C-H | C#CN1[CH]C(C=O)OCC1 + [H] | 395 |

CCCC(=O)N(C)CC(=O)OC:

| bond | radicals formed | enthalpy of homolysis (kJ/mol) |
| --- | --- | --- |
| C-C | [CH3] + [CH2]CC(=O)N(C)CC(=O)OC | 376 |
| C-C | [CH2]C + [CH2]C(=O)N(C)CC(=O)OC | 360 |
| C-C | [CH2]CC + COC(=O)CN(C)[C]=O | 364 |
| C-N | CCC[C]=O + C[N]CC(=O)OC | 390 |
| C-N | CCCC(=O)[N]CC(=O)OC + [CH3] | 374 |
| C-N | CCCC(=O)[N]C + [CH2]C(=O)OC | 359 |
| C-C | [CH2]N(C)C(=O)CCC + CO[C]=O | 363 |
| C-O | CCCC(=O)N(C)C[C]=O + C[O] | 420 |
| C-H | [CH2]CCC(=O)N(C)CC(=O)OC + [H] | 424 |
| C-H | C[CH]CC(=O)N(C)CC(=O)OC + [H] | 416 |
| C-H | CC[CH]C(=O)N(C)CC(=O)OC + [H] | 397 |
| C-H | [CH2]N(CC(=O)OC)C(=O)CCC + [H] | 391 |
| C-H | CCCC(=O)N(C)[CH]C(=O)OC + [H] | 374 |
| C-H | [CH2]OC(=O)CN(C)C(=O)CCC + [H] | 417 |

CC#CC1OC1OC(F)(F)F:

| bond | radicals formed | enthalpy of homolysis (kJ/mol) |
| --- | --- | --- |
| C-C | [CH3] + [C]#CC1OC1OC(F)(F)F | 534 |
| C-C | [C]#CC + FC(F)(F)OC1[CH]O1 | 538 |
| C-O | CC#CC1[CH]O1 + [O]C(F)(F)F | 441 |
| C-F | CC#CC1OC1O[C](F)F + [F] | 536 |
| C-H | [CH2]C#CC1OC1OC(F)(F)F + [H] | 382 |
| C-H | CC#C[C]1OC1OC(F)(F)F + [H] | 409 |
| C-H | CC#CC1O[C]1OC(F)(F)F + [H] | 439 |

CC(C)(C)c1cncc(N)c1:

| bond | radicals formed | enthalpy of homolysis (kJ/mol) |
| --- | --- | --- |
| C-C | [CH3] + C[C](C)c1cncc(N)c1 | 318 |
| C-C | C[C](C)C + Nc1c[c]cnc1 | 412 |
| C-N | CC(C)(C)c1c[c]cnc1 + [NH2] | 434 |
| C-H | [CH2]C(C)(C)c1cncc(N)c1 + [H] | 427 |
| C-H | CC(C)(C)c1[c]ncc(N)c1 + [H] | 445 |
| C-H | CC(C)(C)c1cn[c]c(N)c1 + [H] | 445 |
| N-H | CC(C)(C)c1cncc([NH])c1 + [H] | 379 |
| C-H | CC(C)(C)c1[c]c(N)cnc1 + [H] | 466 |

C=CC=CCC=C:

| bond | radicals formed | enthalpy of homolysis (kJ/mol) |
| --- | --- | --- |
| C-C | [CH]=C + [CH]=CCC=C | 486 |
| C-C | [CH]=CC=C + [CH2]C=C | 364 |
| C-C | [CH2]C=CC=C + [CH]=C | 336 |
| C-H | [CH]=CC=CCC=C + [H] | 468 |
| C-H | C=[C]C=CCC=C + [H] | 423 |
| C-H | C=C[C]=CCC=C + [H] | 429 |
| C-H | C=CC=[C]CC=C + [H] | 457 |
| C-H | C=C[CH]C=CC=C + [H] | 300 |
| C-H | C=[C]CC=CC=C + [H] | 452 |
| C-H | [CH]=CCC=CC=C + [H] | 465 |

C=CCCC(C)OC:

| bond | radicals formed | enthalpy of homolysis (kJ/mol) |
| --- | --- | --- |
| C-C | [CH]=C + [CH2]CC(C)OC | 421 |
| C-C | [CH2]C=C + [CH2]C(C)OC | 319 |
| C-C | [CH2]CC=C + C[CH]OC | 360 |
| C-C | C=CCC[CH]OC + [CH3] | 362 |
| C-O | C=CCC[CH]C + C[O] | 362 |
| C-O | C=CCCC(C)[O] + [CH3] | 350 |
| C-H | [CH]=CCCC(C)OC + [H] | 466 |
| C-H | C=[C]CCC(C)OC + [H] | 449 |
| C-H | C=C[CH]CC(C)OC + [H] | 359 |
| C-H | C=CC[CH]C(C)OC + [H] | 419 |
| C-H | C=CCC[C](C)OC + [H] | 400 |
| C-H | [CH2]C(CCC=C)OC + [H] | 426 |
| C-H | [CH2]OC(C)CCC=C + [H] | 398 |

N#CC1CC(CN)C(=O)O1:

| bond | radicals formed | enthalpy of homolysis (kJ/mol) |
| --- | --- | --- |
| C-C | [C]#N + NCC1C[CH]OC1=O | 475 |
| C-C | N#CC1C[CH]C(=O)O1 + [CH2]N | 338 |
| C-N | [CH2]C1CC(C#N)OC1=O + [NH2] | 370 |
| C-H | N#C[C]1CC(CN)C(=O)O1 + [H] | 372 |
| C-H | N#CC1[CH]C(CN)C(=O)O1 + [H] | 427 |
| C-H | N#CC1C[C](CN)C(=O)O1 + [H] | 394 |
| C-H | N#CC1CC([CH]N)C(=O)O1 + [H] | 388 |
| N-H | N#CC1CC(C[NH])C(=O)O1 + [H] | 423 |

C#CC1CCCCC1C(C)(C)C:

| bond | radicals formed | enthalpy of homolysis (kJ/mol) |
| --- | --- | --- |
| C-C | [C]#C + CC(C)(C)C1[CH]CCCC1 | 514 |
| C-C | C#CC1[CH]CCCC1 + C[C](C)C | 347 |
| C-C | C#CC1CCCCC1[C](C)C + [CH3] | 351 |
| C-H | [C]#CC1CCCCC1C(C)(C)C + [H] | 554 |
| C-H | C#C[C]1CCCCC1C(C)(C)C + [H] | 365 |
| C-H | C#CC1[CH]CCCC1C(C)(C)C + [H] | 419 |
| C-H | C#CC1C[CH]CCC1C(C)(C)C + [H] | 416 |
| C-H | C#CC1CC[CH]CC1C(C)(C)C + [H] | 415 |
| C-H | C#CC1CCC[CH]C1C(C)(C)C + [H] | 414 |
| C-H | C#CC1CCCC[C]1C(C)(C)C + [H] | 403 |
| C-H | C#CC1CCCCC1C([CH2])(C)C + [H] | 426 |